# Computed tautomers (isolated molecules, 298.15 K, from a machine-learned potential, ±0.4 kcal/mol)

| tautomer A | tautomer B | ΔH (A to B) (kcal/mol) | ΔG (A to B) (kcal/mol) |
| --- | --- | --- | --- |
| CC(C)c1c[nH]c(CN)n1 | CC(C)c1cnc(CN)[nH]1 | 1.1 | 1.1 |
| CC(C)c1c[nH]c(CO)n1 | CC(C)c1cnc(CO)[nH]1 | 1.1 | 0.8 |
| CC(C)c1c[nH]c(Cl)n1 | CC(C)c1cnc(Cl)[nH]1 | 1.0 | 1.0 |
| CC(C)c1c[nH]c(F)n1 | CC(C)c1cnc(F)[nH]1 | 1.1 | 1.1 |